## Acidities of CN(C)C1CCC(=O)C(N(C)C)C1 (calculated, gas phase, 298.15 K, from a machine-learned potential, ±0.6 kcal/mol)

ion formed: atom, deprotonation enthalpy (kcal/mol)
CN(C)[C-]1CC(N(C)C)CCC1=O: C, 361.9
CN(C)C1C[CH-]C(=O)C(N(C)C)C1: C, 363.6